**Proton affinities, computed (isolated molecules, 298.15 K, machine-learned potential, ±0.4 kcal/mol)**

CC=COO

| ion formed | atom | proton affinity (kcal/mol) |
| --- | --- | --- |
| CC=C[OH+]O | O | 174.4 |

CC=COS(=O)(=O)O

| ion formed | atom | proton affinity (kcal/mol) |
| --- | --- | --- |
| CC=COS(=O)(O)=[OH+] | O | 179.4 |
| CC=C[OH+]S(=O)(=O)O | O | 165.6 |
| CC=COS(=O)(=O)[OH2+] | O | 164.0 |

CC=CP(C)(C)=O

| ion formed | atom | proton affinity (kcal/mol) |
| --- | --- | --- |
| CC=CP(C)(C)=[OH+] | O | 223.0 |

CC=CP(C)C

| ion formed | atom | proton affinity (kcal/mol) |
| --- | --- | --- |
| CC=C[PH+](C)C | P | 230.5 |

CC=CS(C)=O

| ion formed | atom | proton affinity (kcal/mol) |
| --- | --- | --- |
| CC=CS(C)=[OH+] | O | 215.9 |